Bonds broken and formed, calculated (isolated molecules, 298.15 K, bond dissociation enthalpies in kJ/mol, machine-learned potential, ±2 kJ/mol):

C#CC1CCC(C(C)C)CC1 + chloromethane (CCl) -> methane (C) + C#CC1CCC(C(C)(C)Cl)CC1; broken H-C in C#CC1CCC(C(C)C)CC1 403.4, C-Cl in chloromethane (CCl) 349.7; formed H-C in methane (C) 438.0, C-Cl in C#CC1CCC(C(C)(C)Cl)CC1 354.1; ΔH 753.1 - 792.1 = -39.0 kJ/mol